**Bond lengths and angles, calculated (isolated molecules, atoms numbered as in the SMILES, hydrogens last)**

Cc1noc([C@H](/C=N\O)N[C@]2(CO)CCCS2)n1

{"bond": "C1-C2", "length_angstrom": 1.483}
{"bond": "C2:N3", "length_angstrom": 1.304}
{"bond": "N3:O4", "length_angstrom": 1.406}
{"bond": "O4:C5", "length_angstrom": 1.330}
{"bond": "C5-C6", "length_angstrom": 1.496}
{"bond": "C6-C7", "length_angstrom": 1.517}
{"bond": "C7=N8", "length_angstrom": 1.274}
{"bond": "N8-O9", "length_angstrom": 1.409}
{"bond": "C6-N10", "length_angstrom": 1.449}
{"bond": "N10-C11", "length_angstrom": 1.441}
{"bond": "C11-C12", "length_angstrom": 1.527}
{"bond": "C12-O13", "length_angstrom": 1.414}
{"bond": "C11-C14", "length_angstrom": 1.535}
{"bond": "C14-C15", "length_angstrom": 1.525}
{"bond": "C15-C16", "length_angstrom": 1.522}
{"bond": "C16-S17", "length_angstrom": 1.815}
{"bond": "C5:N18", "length_angstrom": 1.294}
{"bond": "N18:C2", "length_angstrom": 1.379}
{"bond": "S17-C11", "length_angstrom": 1.874}

{"angle": "C1-C2-N3", "value_degrees": 122.4}
{"angle": "C1-C2-N18", "value_degrees": 123.3}
{"angle": "N3-C2-N18", "value_degrees": 114.3}
{"angle": "C2-N3-O4", "value_degrees": 103.5}
{"angle": "N3-O4-C5", "value_degrees": 106.0}
{"angle": "O4-C5-C6", "value_degrees": 118.9}
{"angle": "O4-C5-N18", "value_degrees": 114.3}
{"angle": "C6-C5-N18", "value_degrees": 126.8}
{"angle": "C5-C6-C7", "value_degrees": 107.6}
{"angle": "C5-C6-N10", "value_degrees": 107.0}
{"angle": "C7-C6-N10", "value_degrees": 116.1}
{"angle": "C6-C7-N8", "value_degrees": 126.2}
{"angle": "C7-N8-O9", "value_degrees": 111.3}
{"angle": "C6-N10-C11", "value_degrees": 119.4}

Cc1noc([C@H](/C=N\O)N[C@@]2(CO)CCCS2)n1

{"bond": "C1-C2", "length_angstrom": 1.483}
{"bond": "C2:N3", "length_angstrom": 1.301}
{"bond": "N3:O4", "length_angstrom": 1.408}
{"bond": "O4:C5", "length_angstrom": 1.329}
{"bond": "C5-C6", "length_angstrom": 1.505}
{"bond": "C6-C7", "length_angstrom": 1.517}
{"bond": "C7=N8", "length_angstrom": 1.273}
{"bond": "N8-O9", "length_angstrom": 1.403}
{"bond": "C6-N10", "length_angstrom": 1.445}
{"bond": "N10-C11", "length_angstrom": 1.467}
{"bond": "C11-C12", "length_angstrom": 1.531}
{"bond": "C12-O13", "length_angstrom": 1.409}
{"bond": "C11-C14", "length_angstrom": 1.528}
{"bond": "C14-C15", "length_angstrom": 1.521}
{"bond": "C15-C16", "length_angstrom": 1.524}
{"bond": "C16-S17", "length_angstrom": 1.827}
{"bond": "C5:N18", "length_angstrom": 1.296}
{"bond": "N18:C2", "length_angstrom": 1.380}
{"bond": "S17-C11", "length_angstrom": 1.829}

{"angle": "C1-C2-N3", "value_degrees": 122.7}
{"angle": "C1-C2-N18", "value_degrees": 123.2}
{"angle": "N3-C2-N18", "value_degrees": 114.1}
{"angle": "C2-N3-O4", "value_degrees": 103.4}
{"angle": "N3-O4-C5", "value_degrees": 106.5}
{"angle": "O4-C5-C6", "value_degrees": 117.4}
{"angle": "O4-C5-N18", "value_degrees": 113.5}
{"angle": "C6-C5-N18", "value_degrees": 129.1}
{"angle": "C5-C6-C7", "value_degrees": 110.3}
{"angle": "C5-C6-N10", "value_degrees": 115.4}
{"angle": "C7-C6-N10", "value_degrees": 109.7}
{"angle": "C6-C7-N8", "value_degrees": 125.7}
{"angle": "C7-N8-O9", "value_degrees": 110.6}
{"angle": "C6-N10-C11", "value_degrees": 119.1}

CCc1cc(Br)c2c(c1F)CC[C@H](C)[C@H](C(=O)NC(C)(C)C)C2

{"bond": "C1-C2", "length_angstrom": 1.528}
{"bond": "C2-C3", "length_angstrom": 1.502}
{"bond": "C3:C4", "length_angstrom": 1.389}
{"bond": "C4:C5", "length_angstrom": 1.391}
{"bond": "C5-Br6", "length_angstrom": 1.899}
{"bond": "C5:C7", "length_angstrom": 1.391}
{"bond": "C7:C8", "length_angstrom": 1.409}
{"bond": "C8:C9", "length_angstrom": 1.383}
{"bond": "C9-F10", "length_angstrom": 1.351}
{"bond": "C8-C11", "length_angstrom": 1.502}
{"bond": "C11-C12", "length_angstrom": 1.540}
{"bond": "C12-C13", "length_angstrom": 1.531}
{"bond": "C13-C14", "length_angstrom": 1.525}
{"bond": "C13-C15", "length_angstrom": 1.544}
{"bond": "C15-C16", "length_angstrom": 1.521}
{"bond": "C16=O17", "length_angstrom": 1.224}
{"bond": "C16-N18", "length_angstrom": 1.354}
{"bond": "N18-C19", "length_angstrom": 1.470}
{"bond": "C19-C20", "length_angstrom": 1.523}
{"bond": "C19-C21", "length_angstrom": 1.527}
{"bond": "C19-C22", "length_angstrom": 1.526}
{"bond": "C15-C23", "length_angstrom": 1.545}
{"bond": "C9:C3", "length_angstrom": 1.391}
{"bond": "C23-C7", "length_angstrom": 1.500}

{"angle": "C1-C2-C3", "value_degrees": 111.9}
{"angle": "C2-C3-C4", "value_degrees": 122.1}
{"angle": "C2-C3-C9", "value_degrees": 121.2}
{"angle": "C4-C3-C9", "value_degrees": 116.7}
{"angle": "C3-C4-C5", "value_degrees": 120.5}
{"angle": "C4-C5-Br6", "value_degrees": 116.9}
{"angle": "C4-C5-C7", "value_degrees": 122.2}
{"angle": "Br6-C5-C7", "value_degrees": 120.9}
{"angle": "C5-C7-C8", "value_degrees": 117.9}
{"angle": "C5-C7-C23", "value_degrees": 124.4}
{"angle": "C8-C7-C23", "value_degrees": 117.7}
{"angle": "C7-C8-C9", "value_degrees": 118.5}
{"angle": "C7-C8-C11", "value_degrees": 119.3}
{"angle": "C9-C8-C11", "value_degrees": 122.2}